## Electron affinities of radicals, calculated (gas phase, 298.15 K, ±0.6 kcal/mol)

radical: anion; electron affinity (kcal/mol)
- CC(C)(C)C1CCC1C[NH]: CC(C)(C)C1CCC1C[NH-]; 21.4
- C=C(C)B([O])O: C=C(C)B([O-])O; 72.7
- O=C([N]c1cccc(Cl)c1)c1nnc[nH]1: O=C([N-]c1cccc(Cl)c1)c1nnc[nH]1; 82.3
- O=C(Nc1cccc(Cl)c1)C1=NN=C[N]1: O=C(Nc1cccc(Cl)c1)c1nnc[n-]1; 97.6